Bonds broken and formed (calculated, isolated molecules, 298.15 K, bond dissociation enthalpies in kcal/mol, machine-learned potential, ±0.5 kcal/mol)

CCCCc1ccncc1 + Br → CCCBr + Cc1ccncc1
Broken: C-C in CCCCc1ccncc1 78.3, Br-H in Br 87.2
Formed: C-Br in CCCBr 71.4, C-H in Cc1ccncc1 90.8
ΔH = 165.5 - 162.2 = 3.3 kcal/mol